**Bonds broken and formed, calculated (gas phase, 298.15 K, bond dissociation enthalpies in kJ/mol, ±2 kJ/mol)**

O=CCCCB(O)O + hydrogen ([H][H]) → formaldehyde (C=O) + CCCB(O)O; broken C-C in O=CCCCB(O)O 354, H-H in hydrogen ([H][H]) 435; formed C-H in formaldehyde (C=O) 368, C-H in CCCB(O)O 419; ΔH 789 - 787 = 2 kJ/mol

CC1CCOCC1 + chloromethane (CCl) → CCC1CCOCC1 + hydrogen chloride (Cl); broken C-H in CC1CCOCC1 417, C-Cl in chloromethane (CCl) 350; formed C-C in CCC1CCOCC1 374, H-Cl in hydrogen chloride (Cl) 431; ΔH 767 - 805 = -38 kJ/mol